Computed geometry (isolated molecules, Å, at the energy minimum)

**C1CCN[C@H]2NCN[C@H]2CC1, C8H17N3**

28
C1CCN[C@H]2NCN[C@H]2CC1
H -0.219 1.342 -1.401
H -2.072 -1.032 -0.366
H 1.715 1.667 0.930
H 1.742 -2.782 -1.553
C -1.696 -0.107 1.419
H -0.215 2.921 1.922
C 0.864 2.014 0.334
H -1.243 2.354 0.624
H 0.540 -2.803 -2.861
H 1.108 3.035 0.034
N -1.358 -0.450 0.046
N 1.111 -0.907 -2.165
H 1.512 1.546 -1.649
H 0.251 0.301 2.253
C 0.835 -2.305 -1.939
H -1.786 -0.997 2.060
C 0.760 1.183 -0.946
H 1.958 -0.485 -0.321
C -0.373 2.091 1.231
C -0.681 0.836 2.052
H -2.671 0.383 1.404
H 0.358 -0.527 -2.731
C 1.001 -0.311 -0.825
C -0.089 -1.150 -0.094
H -0.291 -3.174 -0.424
H -1.076 1.120 3.029
N -0.261 -2.318 -0.961
H 0.276 -1.445 0.898

Rotational constants (GHz): 1.884, 0.901, 0.670

**CC(C)/C=C/c1cccc(C(C)(C)C)c1, C15H22**

37
CC(C)/C=C/c1cccc(C(C)(C)C)c1
H -0.604 -0.697 -2.628
H 0.872 3.797 -1.499
H 0.443 0.241 1.406
H -1.556 4.159 -1.916
H -0.813 -1.513 4.481
H 1.009 3.054 -4.459
H -0.309 -3.830 3.889
C -0.835 4.201 -2.731
H -1.318 3.813 -3.630
H 2.067 -2.612 2.367
H 1.551 -2.240 4.018
C 0.087 -0.480 0.680
C -0.807 -2.277 -1.203
H -0.916 -3.693 0.395
C -0.671 -2.676 0.128
C 1.426 3.481 -3.546
C -0.502 -0.984 -1.591
H 1.685 4.520 -3.750
C -0.219 -1.781 1.094
C 0.280 1.333 -0.973
C -0.052 -0.058 -0.642
H -0.580 5.245 -2.914
C 0.057 1.958 -2.134
C -0.932 -1.255 3.427
C 0.415 3.388 -2.404
H 0.179 -4.306 2.264
H -1.983 -1.374 3.161
H -0.419 1.428 -2.956
H -1.151 -2.991 -1.938
C -0.048 -2.160 2.562
H 1.742 -0.943 2.837
H 2.340 2.937 -3.307
C -0.441 -3.610 2.830
H -0.670 -0.205 3.306
H 0.741 1.901 -0.170
C 1.418 -1.975 2.968
H -1.486 -3.795 2.578

Rotational constants (GHz): 1.337, 0.234, 0.218

**CC(C)/C=C\c1cccc(C(C)(C)C)c1, C15H22**

37
CC(C)/C=C\c1cccc(C(C)(C)C)c1
C -1.338 -2.859 -0.923
H 1.450 -0.012 1.362
H 0.451 0.520 -0.580
H -2.004 0.956 1.632
H -3.166 -1.760 -0.795
C -3.737 0.638 -0.472
C -1.460 -0.454 -0.653
H 4.341 -0.128 2.335
H 3.847 1.727 0.609
H -4.239 1.601 -0.378
H 2.968 0.448 3.281
C -1.911 1.749 -1.733
C -2.088 -1.691 -0.786
H -2.355 2.511 0.865
C 0.705 -1.588 -0.750
H 0.624 -3.721 -1.013
H 4.027 -0.927 -0.014
H -2.429 2.705 -1.639
H 3.055 -1.248 2.791
C 0.046 -2.812 -0.911
C 2.520 0.115 1.187
H -2.234 1.271 -2.658
C 3.263 -0.226 2.477
H -1.845 -3.807 -1.036
H -4.021 0.027 0.386
C 2.951 -0.820 0.095
H -0.843 1.948 -1.811
H 2.674 -2.240 -1.396
C 2.784 1.569 0.795
H -4.107 0.157 -1.377
C -1.801 1.576 0.759
H 2.246 1.844 -0.112
H -0.738 1.815 0.752
H 2.478 2.244 1.595
C 2.178 -1.558 -0.713
C -2.228 0.858 -0.526
C -0.062 -0.429 -0.647

Rotational constants (GHz): 0.821, 0.399, 0.307

**CCc1cc(OC)nc(Br)n1, C7H9BrN2O**

20
CCc1cc(OC)nc(Br)n1
H 1.469 -2.498 -0.177
N -0.819 1.581 0.626
H -0.126 3.866 -0.390
C 0.904 0.048 -0.000
C -1.566 0.494 0.804
C 0.026 -0.990 0.223
H -1.456 -2.937 -0.977
H 1.919 -0.111 -0.329
O 1.250 2.361 0.015
H -0.141 -4.078 -1.286
C -0.387 -3.025 -1.161
H 0.170 -2.973 0.917
C 0.397 -2.424 0.003
H 1.543 4.346 0.036
H 0.413 3.768 1.294
C 0.419 1.342 0.222
Br -3.337 0.831 1.376
N -1.244 -0.765 0.636
C 0.725 3.670 0.258
H -0.157 -2.507 -2.091

Rotational constants (GHz): 0.796, 0.633, 0.363

**CCOc1cnnnc1C(=O)Cn1nnc(B(O)O)c1C(C)=O, C11H13BN6O5**

36
CCOc1cnnnc1C(=O)Cn1nnc(B(O)O)c1C(C)=O
H -0.505 -2.433 -3.920
H -3.079 1.805 0.908
C -1.365 -2.843 -3.396
H 1.051 -0.172 2.420
C 0.963 -2.201 0.660
H 2.024 5.562 0.191
O -1.096 5.129 0.144
H -0.352 -5.153 -0.237
N 1.478 1.490 1.226
H -0.256 -4.409 -2.407
H -2.154 2.873 -0.186
C 0.349 2.203 0.970
O -1.081 0.373 1.255
H 2.691 -0.063 1.767
C 1.231 -0.762 0.352
H -2.033 -2.026 -3.132
N 2.565 2.249 1.094
C -2.193 2.424 0.804
O 1.124 5.883 0.060
N 1.313 -3.866 2.232
N 0.673 -4.738 1.477
C 1.637 0.092 1.547
N 2.172 3.445 0.769
C 0.275 -3.074 -0.190
C 0.807 3.482 0.678
H -2.214 3.248 1.514
C -0.923 -3.581 -2.160
O 1.173 -0.313 -0.765
C -0.988 1.568 1.029
N 1.445 -2.616 1.831
H -1.776 -3.969 -1.599
C 0.160 -4.371 0.303
B 0.234 4.884 0.278
H -1.891 -3.524 -4.062
O -0.214 -2.637 -1.344
H -1.247 6.042 -0.112

Rotational constants (GHz): 0.491, 0.137, 0.122